Electron affinities of radicals, calculated (isolated molecules, 298.15 K, ±1.9 kJ/mol):

radical                     anion                        electron affinity (kJ/mol)
COc1ccc(C2O[C]2C(N)=O)cc1   COc1ccc(C2O[C-]2C(N)=O)cc1   156
COc1ccc(C2OC2C([NH])=O)cc1  COc1ccc(C2OC2C([NH-])=O)cc1  300
[NH]C(N)C(=O)NCS            [NH-]C(N)C(=O)NCS            165
N[C](N)C(=O)NCS             N[C-](N)C(=O)NCS             101
NC(N)C(=O)[N]CS             NC(N)C(=O)[N-]CS             324
NC(N)C(=O)NC[S]             NC(N)C(=O)NC[S-]             238